Calculated electron affinities of radicals (isolated molecules, 298.15 K, from a machine-learned potential, ±0.5 kcal/mol)

{"radical": "[CH2]C(=O)Cc1cccs1", "anion": "[CH2-]C(=O)Cc1cccs1", "electron_affinity_kcal_per_mol": 48.0}
{"radical": "CC(=O)[CH]c1cccs1", "anion": "CC(=O)[CH-]c1cccs1", "electron_affinity_kcal_per_mol": 42.1}
{"radical": "[CH2]C(=O)Nc1ccc(CO)nc1", "anion": "[CH2-]C(=O)Nc1ccc(CO)nc1", "electron_affinity_kcal_per_mol": 51.5}
{"radical": "CC(=O)[N]c1ccc(CO)nc1", "anion": "CC(=O)[N-]c1ccc(CO)nc1", "electron_affinity_kcal_per_mol": 70.7}
{"radical": "CC(=O)Nc1ccc(C[O])nc1", "anion": "CC(=O)Nc1ccc(C[O-])nc1", "electron_affinity_kcal_per_mol": 53.9}
{"radical": "COC(=O)[CH]NC(=O)C(N)Cc1ccccc1", "anion": "COC(=O)[CH-]NC(=O)C(N)Cc1ccccc1", "electron_affinity_kcal_per_mol": 38.1}
{"radical": "COC(=O)C[N]C(=O)C(N)Cc1ccccc1", "anion": "COC(=O)C[N-]C(=O)C(N)Cc1ccccc1", "electron_affinity_kcal_per_mol": 74.0}
{"radical": "COC(=O)CNC(=O)[C](N)Cc1ccccc1", "anion": "COC(=O)CNC(=O)[C-](N)Cc1ccccc1", "electron_affinity_kcal_per_mol": 28.4}
{"radical": "COC(=O)CNC(=O)C([NH])Cc1ccccc1", "anion": "COC(=O)CNC(=O)C([NH-])Cc1ccccc1", "electron_affinity_kcal_per_mol": 41.6}
{"radical": "[CH2]S(=O)(=O)C1CCC(N)N1", "anion": "[CH2-]S(=O)(=O)C1CCC(N)N1", "electron_affinity_kcal_per_mol": 56.9}
{"radical": "CS(=O)(=O)[C]1CCC(N)N1", "anion": "CS(=O)(=O)[C-]1CCC(N)N1", "electron_affinity_kcal_per_mol": 30.4}
{"radical": "CS(=O)(=O)C1CCC([NH])N1", "anion": "CS(=O)(=O)C1CCC([NH-])N1", "electron_affinity_kcal_per_mol": 37.6}
{"radical": "[CH2]S(=O)(=O)CC=CBr", "anion": "[CH2-]S(=O)(=O)CC=CBr", "electron_affinity_kcal_per_mol": 56.8}
{"radical": "CS(=O)(=O)[CH]C=CBr", "anion": "CS(=O)(=O)[CH-]C=CBr", "electron_affinity_kcal_per_mol": 55.1}
{"radical": "C=CN1CCN([NH])CC1", "anion": "C=CN1CCN([NH-])CC1", "electron_affinity_kcal_per_mol": 8.9}